Calculated positions (Å) and forces (meV/Å, ±9), distorted molecules. Atoms in the order of the SMILES, hydrogens last

**C=CC/C=C\OCC(=C)C(C)=O**

Energy above the relaxed shape: 387 meV

atom x y z Fx Fy Fz
C1 -2.267 -2.435 0.375 5548 1634 3082
C2 -2.284 -2.032 1.645 132 30 16
C3 -1.082 -1.622 2.453 -10 -13 15
C4 0.228 -1.838 1.763 -10 -45 14
C5 0.996 -0.858 1.292 15 2 -15
O6 0.668 0.456 1.445 1 30 6
C7 1.354 1.336 0.574 5 1 17
C8 0.744 1.377 -0.802 2 10 -9
C9 -0.378 0.725 -1.118 6 -1 -19
C10 1.485 2.216 -1.783 11 -5 12
C11 0.976 2.337 -3.196 4 24 15
O12 2.497 2.792 -1.425 -8 5 -9
H13 -3.070 -2.673 -0.073 -5717 -1694 -3180
H14 -1.341 -2.506 -0.180 59 29 73
H15 -3.235 -1.976 2.164 -1 -4 -10
H16 -1.183 -0.570 2.724 0 -3 3
H17 -1.096 -2.179 3.394 1 14 -7
H18 0.584 -2.850 1.624 -12 27 1
H19 1.937 -1.047 0.787 -4 -1 3
H20 2.409 1.062 0.502 -10 3 3
H21 1.310 2.324 1.029 2 -18 -12
H22 -0.902 0.126 -0.387 -6 -7 8
H23 -0.792 0.775 -2.115 -3 4 6
H24 0.964 1.361 -3.679 -6 -21 -14
H25 1.632 3.006 -3.743 -2 -5 3
H26 -0.041 2.727 -3.209 0 1 -1

**C=C[C@@H](OC(C)=N)c1ccc(C)cc1**

Energy above the relaxed shape: 7035 meV

atom x y z Fx Fy Fz
C1 1.616 2.834 1.515 8556 5410 115
C2 0.620 2.119 1.617 -4948 -3221 -3112
C3 -0.120 1.550 0.438 -166 -3449 2495
O4 0.513 1.927 -0.680 -1082 739 -3983
C5 -0.369 1.999 -1.968 4526 -1808 6536
C6 0.722 2.198 -2.969 -11922 -14906 -4567
N7 -1.561 1.622 -1.791 1183 1156 -2110
C8 -0.194 -0.192 0.663 -3469 6377 -1471
C9 -1.526 -0.725 0.569 936 2368 -365
C10 -1.614 -2.073 0.606 5126 4463 164
C11 -0.439 -2.734 0.757 -5166 -6902 1708
C12 -0.514 -4.262 1.038 -3889 1871 -4386
C13 0.700 -2.204 0.840 10325 615 352
C14 0.937 -0.866 0.748 -283 283 -44
H15 2.216 3.245 2.401 -1318 -647 -1015
H16 2.155 3.129 0.580 -955 -618 642
H17 0.150 1.964 2.478 -1587 -882 3687
H18 -1.172 1.772 0.457 -465 556 -18
H19 1.160 2.929 -2.927 7909 13956 765
H20 1.359 1.321 -3.177 -344 269 1028
H21 -0.050 2.070 -3.894 2308 1170 851
H22 -1.761 1.734 -2.779 -1937 -431 -638
H23 -2.393 -0.024 0.382 1129 -979 393
H24 -2.462 -2.462 0.598 -7099 -3956 -222
H25 -1.339 -4.699 0.311 1237 654 1827
H26 -0.568 -4.665 1.972 -537 -397 2715
H27 0.322 -4.576 0.599 3563 -1842 -1488
H28 1.740 -2.757 0.931 -2525 154 -9
H29 1.858 -0.345 0.711 896 0 148

**CC(=O)C[C@@H]1C(=O)NC(=O)[C@@H]1OC(C)=O**

Energy above the relaxed shape: 165 meV

atom x y z Fx Fy Fz
C1 2.229 1.858 -0.459 1115 1156 1893
C2 0.817 1.509 -0.078 60 62 122
O3 0.378 1.704 1.034 -35 -21 -19
C4 -0.047 0.916 -1.169 39 9 -38
C5 -1.362 0.345 -0.664 -16 -18 -1
C6 -2.194 1.406 0.045 -21 59 -32
O7 -2.531 2.471 -0.406 19 -33 12
N8 -2.530 0.923 1.295 3 -20 20
C9 -1.863 -0.235 1.648 -5 25 -12
O10 -1.822 -0.726 2.742 1 -19 27
C11 -1.259 -0.793 0.363 -5 -16 -29
O12 0.054 -1.251 0.645 10 11 21
C13 0.537 -2.163 -0.228 -33 -10 -64
C14 1.873 -2.666 0.220 41 -4 -4
O15 -0.053 -2.496 -1.223 19 10 43
H16 2.769 0.951 -0.730 61 -1 57
H17 2.777 2.397 0.455 -1255 -1237 -2096
H18 2.233 2.508 -1.334 36 41 56
H19 -0.265 1.717 -1.880 1 -9 13
H20 0.513 0.159 -1.721 -9 3 3
H21 -1.935 0.011 -1.528 7 4 7
H22 -2.989 1.501 1.981 -4 6 3
H23 -1.864 -1.642 0.046 0 8 2
H24 1.759 -3.182 1.170 -1 -8 15
H25 2.276 -3.340 -0.527 -9 15 5
H26 2.550 -1.829 0.384 -17 -8 -4

**C#CC[C@@H]1O[C@H]1c1cccs1**

Energy above the relaxed shape: 349 meV

atom x y z Fx Fy Fz
C1 -1.267 -0.369 -3.755 -21 -13 -10
C2 -0.313 0.108 -3.196 10 10 9
C3 0.817 0.689 -2.475 -19 11 -22
C4 0.521 0.807 -1.003 -35 3 2
O5 1.655 1.026 -0.166 -2 -22 70
C6 0.955 -0.219 -0.050 -78 -252 -35
C7 0.249 -0.430 1.228 -371 -260 563
C8 0.012 0.491 2.211 -136 174 366
C9 -0.731 -0.051 3.296 85 888 373
C10 -1.038 -1.369 3.113 -1352 1528 3412
S11 -0.477 -1.911 1.745 1910 -2206 -4862
H12 -2.103 -0.789 -4.257 11 3 4
H13 1.709 0.077 -2.610 11 -9 4
H14 1.040 1.679 -2.877 5 -6 5
H15 -0.353 1.392 -0.734 18 -7 -4
H16 1.495 -1.072 -0.449 0 11 -6
H17 0.377 1.504 2.155 -20 26 36
H18 -1.015 0.508 4.173 17 48 -9
H19 -1.583 -2.024 3.770 -33 72 105

**C=C[C@@H](C)O/C=C\C(=O)OC**

Energy above the relaxed shape: 434 meV

atom x y z Fx Fy Fz
C1 0.441 0.183 3.664 -1326 -1343 2472
C2 0.710 -0.488 2.573 665 -183 -1377
C3 1.439 0.155 1.428 -623 -374 -15
C4 2.713 -0.555 1.069 1459 1876 1939
O5 0.636 0.061 0.242 -1051 629 -261
C6 -0.498 0.817 0.253 720 -1115 -1195
C7 -1.383 0.848 -0.760 397 -907 -615
C8 -1.275 0.055 -2.026 1432 71 -479
O9 -0.324 -0.658 -2.377 -2308 1318 766
O10 -2.352 0.344 -2.847 1323 -229 1238
C11 -2.269 -0.337 -4.083 -1860 -2215 976
H12 0.676 1.207 3.854 231 477 -144
H13 -0.057 -0.385 4.500 496 922 -856
H14 0.432 -1.532 2.432 54 239 154
H15 1.581 1.214 1.665 277 -47 -65
H16 2.565 -1.562 0.848 -458 -1638 -363
H17 3.169 -0.066 0.221 204 82 -183
H18 3.414 -0.490 1.967 -763 -89 -1225
H19 -0.669 1.407 1.114 -54 538 839
H20 -2.229 1.493 -0.659 -321 172 13
H21 -2.269 -1.461 -3.867 71 1487 -564
H22 -1.413 -0.079 -4.621 1295 415 -808
H23 -3.189 -0.061 -4.588 137 -88 -247

**CS(=O)(=O)[C@@H]1C(=O)NC(=O)[C@H]1Cc1ccccc1**

Energy above the relaxed shape: 1410 meV

atom x y z Fx Fy Fz
C1 -1.355 0.077 3.528 7 -6 0
S2 -0.414 1.215 2.572 -26 -22 5
O3 0.699 1.670 3.351 17 9 7
O4 -1.305 2.165 1.973 1 12 -5
C5 0.243 0.242 1.223 -1 7 -2
C6 1.211 -0.839 1.684 0 -67 69
O7 1.010 -1.701 2.502 4 55 -52
N8 2.366 -0.675 0.955 -21 50 -24
C9 2.345 0.390 0.067 17 -34 7
O10 3.221 0.654 -0.713 -12 -3 -13
C11 1.045 1.150 0.283 -3 -2 32
C12 0.351 1.540 -1.026 -105 77 32
C13 -0.224 0.361 -1.762 209 811 509
C14 0.592 -0.478 -2.525 546 4118 2702
C15 -0.070 -1.466 -3.044 7175 -6940 -6424
C16 -1.296 -1.883 -3.050 -4952 64 1192
C17 -2.120 -1.050 -2.301 -992 7 220
C18 -1.584 0.064 -1.662 -75 37 54
H19 -0.706 -0.733 3.847 -1 4 3
H20 -1.725 0.650 4.375 1 1 3
H21 -2.182 -0.287 2.924 -2 -2 -8
H22 -0.601 -0.233 0.719 1 4 4
H23 3.153 -1.298 1.040 15 -15 5
H24 1.333 2.063 0.813 -3 -10 -12
H25 1.089 2.053 -1.643 1 -6 -9
H26 -0.439 2.250 -0.785 11 20 19
H27 1.645 -0.250 -2.624 -105 -335 -205
H28 0.701 -2.232 -3.752 -2065 2047 1900
H29 -1.710 -2.749 -3.548 412 63 -50
H30 -3.176 -1.262 -2.217 -75 82 69
H31 -2.227 0.719 -1.085 22 -26 -26

**FC(F)(F)c1cc(CCl)on1**

Energy above the relaxed shape: 229 meV

atom x y z Fx Fy Fz
F1 -0.395 -0.579 2.974 -457 -219 213
C2 0.250 -1.395 2.151 1323 1086 -1151
F3 -0.324 -2.572 2.102 -141 -515 645
F4 1.508 -1.489 2.618 -422 -557 162
C5 0.300 -0.791 0.771 -354 1247 -1136
C6 -0.303 0.464 0.337 1882 -2324 -739
C7 0.091 0.490 -0.969 -1680 1002 -382
C8 -0.243 1.452 -2.082 1594 -525 -456
Cl9 -1.934 1.887 -2.164 -445 89 109
O10 0.751 -0.614 -1.328 337 476 235
N11 0.943 -1.383 -0.222 -403 -695 1255
H12 -0.865 1.149 0.889 -620 790 554
H13 0.357 2.362 -1.957 -330 -138 -42
H14 0.056 0.995 -3.052 -284 283 733

**O=C=C/C=C/c1ccncc1**

Energy above the relaxed shape: 2916 meV

atom x y z Fx Fy Fz
O1 -1.992 4.213 2.366 -7 15 8
C2 -1.300 3.661 1.619 -1 -35 -10
C3 -0.511 3.029 0.766 28 -51 -20
C4 -0.512 1.585 0.642 -8 -137 1
C5 0.284 0.918 -0.212 394 -41 -433
C6 0.328 -0.533 -0.376 -4776 1649 5485
C7 -0.416 -1.433 0.394 -1138 303 1297
C8 -0.299 -2.792 0.157 -55 -354 42
N9 0.495 -3.328 -0.778 -489 -1921 392
C10 1.204 -2.468 -1.511 -583 -6969 115
C11 0.976 -1.280 -1.161 8622 9167 -8977
H12 0.142 3.649 0.170 5 9 -8
H13 -1.198 1.043 1.279 -16 -10 15
H14 0.958 1.484 -0.845 41 -63 -57
H15 -1.080 -1.091 1.176 -105 -138 111
H16 -0.870 -3.495 0.750 2 30 -4
H17 1.846 -2.903 -2.267 1 556 44
H18 1.763 -0.452 -1.981 -1916 -2010 2000